Tautomers (calculated, gas phase, 298.15 K, from a machine-learned potential, ±0.018 eV)

tautomer A,tautomer B,ΔH (A to B) (eV),ΔG (A to B) (eV),B at equilibrium (%)
C#CC=C(O)C(C)=O,C#CCC(=O)C(C)=O,0.082,0.037,19
C#CC=C(O)C(=C)O,C#CCC(=O)C(C)=O,-0.480,-0.534,>99
C#CCC(=O)C(=C)O,C#CCC(=O)C(C)=O,-0.214,-0.266,>99
C#CC=C(O)C=C(O)O,C#CCC(=O)CC(=O)O,-0.766,-0.803,>99
C#CCC(O)=CC(=O)O,C#CCC(=O)CC(=O)O,0.115,0.070,6
C#CC=C(O)CC(=O)O,C#CCC(=O)CC(=O)O,-0.159,-0.182,>99
C#CCC(=O)C=C(O)O,C#CCC(=O)CC(=O)O,-0.182,-0.228,>99
C#CCC(O)=CC(=C)O,C#CCC(=O)CC(C)=O,-0.712,-0.755,>99
C#CC=C(O)C=C(C)O,C#CCC(=O)CC(C)=O,-0.236,-0.286,>99
C#CC=C(O)CC(C)=O,C#CCC(=O)CC(C)=O,-0.154,-0.182,>99
C#CC=C(O)CC(=C)O,C#CCC(=O)CC(C)=O,-0.632,-0.678,>99
C#CCC(O)=CC1CC1,C#CCC(=O)CC1CC1,-0.355,-0.366,>99
C#CC=C(O)CC1CC1,C#CCC(=O)CC1CC1,-0.104,-0.119,>99
C#CCC(O)=CCN,C#CCC(=O)CCN,-0.279,-0.309,>99
C#CC=C(O)CCN,C#CCC(=O)CCN,-0.116,-0.157,>99
C#CC=C(O)CSC,C#CCC(=O)CSC,-0.164,-0.175,>99
C#CCC(O)=CSC,C#CCC(=O)CSC,-0.254,-0.264,>99
C#CC=C(O)OC(=C)O,C#CCC(=O)OC(C)=O,-1.584,-1.603,>99
C#CCC(=O)OC(=C)O,C#CCC(=O)OC(C)=O,-0.839,-0.870,>99
C#CC=C(O)OC(C)=O,C#CCC(=O)OC(C)=O,-0.541,-0.552,>99
C#CCCC(O)=C(C)C,C#CCCC(=O)C(C)C,-0.475,-0.471,>99
C#CCC=C(O)C(C)C,C#CCCC(=O)C(C)C,-0.446,-0.479,>99